## Isomers (computed, gas phase, 298.15 K, ±1.6 kJ/mol)

### C12H20ClFN4O4S2

isomer	ΔH relative to the lowest isomer listed (kJ/mol)
C[C@@H](CNNC(=O)O)/C(=N/O)[C@]1(C)[C@@](F)(S)[C@@H](C(N)=O)C[C@@]1(S)Cl	18
C[C@@H](CNNC(=O)O)/C(=N/O)[C@@]1(C)[C@@](S)(Cl)C[C@H](C(N)=O)[C@]1(F)S	10
C[C@@H](CNNC(=O)O)/C(=N/O)[C@]1(C)[C@](S)(Cl)C[C@H](C(N)=O)[C@@]1(F)S	9
C[C@@H](CNNC(=O)O)/C(=N/O)[C@]1(C)[C@@](S)(Cl)C[C@@H](C(N)=O)[C@]1(F)S	0

### C6H10OS2

isomer	ΔH relative to the lowest isomer listed (kJ/mol)
CC#CCSC[S@@](C)=O	247
C#CCSSCCOC	238
CC#CCSSCOC	217
C=CCSSC[C@@H]1CO1	184
C#CCCSSCCO	184
CC#CCSSCCO	170
C=CCSSCC(C)=O	64
O=C1CC[C@@H](S)C[C@H]1S	0